Calculated bond dissociation enthalpy by substituent (gas phase, 298.15 K, machine-learned potential, ±2 kJ/mol)

substituent: molecule | product | bond dissociation enthalpy (kJ/mol)
dimethylamino: CN(C)c1ccc(N(C)C)o1 | CN(C)c1[c]cc(N(C)C)o1 + [H] | 482.0
methoxy: COc1ccc(N(C)C)o1 | COc1c[c]c(N(C)C)o1 + [H] | 485.2
hydroxy: CN(C)c1ccc(O)o1 | CN(C)c1[c]cc(O)o1 + [H] | 487.6
bromo: CN(C)c1ccc(Br)o1 | CN(C)c1[c]cc(Br)o1 + [H] | 497.2
acetoxy: CC(=O)Oc1ccc(N(C)C)o1 | CC(=O)Oc1c[c]c(N(C)C)o1 + [H] | 498.4
cyclopropyl: CN(C)c1ccc(C2CC2)o1 | CN(C)c1[c]cc(C2CC2)o1 + [H] | 502.4
tert-butyl: CN(C)c1ccc(C(C)(C)C)o1 | CN(C)c1[c]cc(C(C)(C)C)o1 + [H] | 502.5
ethyl: CCc1ccc(N(C)C)o1 | CCc1c[c]c(N(C)C)o1 + [H] | 502.5
aminomethyl: CN(C)c1ccc(CN)o1 | CN(C)c1[c]cc(CN)o1 + [H] | 502.5
mercapto: CN(C)c1ccc(S)o1 | CN(C)c1[c]cc(S)o1 + [H] | 502.7
methyl: Cc1ccc(N(C)C)o1 | Cc1c[c]c(N(C)C)o1 + [H] | 502.8
vinyl: C=Cc1ccc(N(C)C)o1 | C=Cc1c[c]c(N(C)C)o1 + [H] | 503.5
acetamido: CC(=O)Nc1ccc(N(C)C)o1 | CC(=O)Nc1c[c]c(N(C)C)o1 + [H] | 503.5
phenyl: CN(C)c1ccc(-c2ccccc2)o1 | CN(C)c1[c]cc(-c2ccccc2)o1 + [H] | 503.6
methoxycarbonyl: COC(=O)c1ccc(N(C)C)o1 | COC(=O)c1c[c]c(N(C)C)o1 + [H] | 503.9
formyl: CN(C)c1ccc(C=O)o1 | CN(C)c1[c]cc(C=O)o1 + [H] | 504.0
carbamoyl: CN(C)c1ccc(C(N)=O)o1 | CN(C)c1[c]cc(C(N)=O)o1 + [H] | 504.1
carboxy: CN(C)c1ccc(C(=O)O)o1 | CN(C)c1[c]cc(C(=O)O)o1 + [H] | 504.3
nitro: CN(C)c1ccc([N+](=O)[O-])o1 | CN(C)c1[c]cc([N+](=O)[O-])o1 + [H] | 505.6
cyano: CN(C)c1ccc(C#N)o1 | CN(C)c1[c]cc(C#N)o1 + [H] | 506.1